Vibrations of COC(=O)[C@@]1(CO)C[C@H]2CCC[C@@H](O)[C@@H]2[C@@H]1OC(=O)C1CCC1, C17H26O6, computed (isolated molecules, harmonic)

Frequencies (harmonic, cm-1): 20, 29, 39, 52, 68, 74, 85, 114, 135, 146, 157, 161, 170, 188, 208, 230, 233, 255, 281, 305, 315, 328, 337, 362, 387, 411, 426, 443, 462, 466, 521, 540, 557, 578, 585, 641, 683, 698, 748, 766, 780, 801, 806, 829, 867, 869, 874, 896, 910, 917, 927, 941, 960, 963, 978, 987, 1008, 1040, 1043, 1060, 1068, 1075, 1088, 1091, 1100, 1115, 1131, 1138, 1143, 1149, 1174, 1186, 1195, 1210, 1216, 1221, 1224, 1243, 1252, 1255, 1261, 1264, 1265, 1281, 1287, 1290, 1298, 1315, 1325, 1334, 1338, 1354, 1364, 1377, 1379, 1385, 1396, 1408, 1415, 1422, 1433, 1453, 1479, 1483, 1490, 1493, 1494, 1497, 1497, 1501, 1505, 1508, 1518, 1764, 1766, 2970, 3004, 3016, 3023, 3033, 3037, 3042, 3049, 3068, 3071, 3071, 3077, 3079, 3082, 3095, 3096, 3098, 3119, 3126, 3127, 3141, 3150, 3152, 3184, 3734, 3801
Zero-point energy: 265.9 kcal/mol
Entropy at 298.15 K (vibrations below 60 cm^-1 counted as 60): 650.0 J/(mol K)
Rotational constants (GHz): 0.309, 0.220, 0.160